Computed bond lengths and angles (gas phase, atoms numbered as in the SMILES, hydrogens last)

C=C[C@@]12CCCC[C@]1(C(F)(F)F)CCC2

bond     length (Å)
C1=C2    1.332
C2-C3    1.504
C3-C4    1.550
C4-C5    1.520
C5-C6    1.520
C6-C7    1.523
C7-C8    1.539
C8-C9    1.528
C9-F10   1.346
C9-F11   1.341
C9-F12   1.338
C8-C13   1.543
C13-C14  1.543
C14-C15  1.540
C8-C3    1.565
C15-C3   1.534

angle      value (degrees)
C1-C2-C3   125.4
C2-C3-C4   108.0
C2-C3-C8   114.5
C2-C3-C15  114.6
C4-C3-C8   108.4
C4-C3-C15  107.1
C8-C3-C15  104.0
C3-C4-C5   114.3
C4-C5-C6   109.7
C5-C6-C7   110.8
C6-C7-C8   113.9
C7-C8-C9   106.3
C7-C8-C13  113.6
C7-C8-C3   113.8

C=C[C@@]12CCCC[C@@]1(C(F)(F)F)NCCC2

bond     length (Å)
C1=C2    1.332
C2-C3    1.525
C3-C4    1.533
C4-C5    1.531
C5-C6    1.532
C6-C7    1.533
C7-C8    1.538
C8-C9    1.555
C9-F10   1.347
C9-F11   1.340
C9-F12   1.339
C8-N13   1.457
N13-C14  1.469
C14-C15  1.525
C15-C16  1.529
C8-C3    1.558
C16-C3   1.539

angle      value (degrees)
C1-C2-C3   124.9
C2-C3-C4   110.1
C2-C3-C8   107.9
C2-C3-C16  106.3
C4-C3-C8   109.9
C4-C3-C16  112.4
C8-C3-C16  110.1
C3-C4-C5   111.7
C4-C5-C6   113.7
C5-C6-C7   113.2
C6-C7-C8   114.4
C7-C8-C9   107.4
C7-C8-N13  109.0
C7-C8-C3   108.5

C=C[C@@]12CCCC[C@@]1(SC)CCN2

bond     length (Å)
C1=C2    1.333
C2-C3    1.523
C3-C4    1.529
C4-C5    1.536
C5-C6    1.535
C6-C7    1.533
C7-C8    1.520
C8-S9    1.851
S9-C10   1.801
C8-C11   1.527
C11-C12  1.545
C12-N13  1.483
C8-C3    1.551
N13-C3   1.456

angle      value (degrees)
C1-C2-C3   125.5
C2-C3-C4   108.0
C2-C3-C8   110.8
C2-C3-N13  112.7
C4-C3-C8   110.5
C4-C3-N13  115.0
C8-C3-N13  99.7
C3-C4-C5   110.4
C4-C5-C6   113.8
C5-C6-C7   113.5
C6-C7-C8   110.1
C7-C8-S9   111.1
C7-C8-C11  119.8
C7-C8-C3   110.5

C=C[C@@]12CCCC[C@]1(SC)CCN2

bond     length (Å)
C1=C2    1.333
C2-C3    1.502
C3-C4    1.541
C4-C5    1.522
C5-C6    1.523
C6-C7    1.526
C7-C8    1.529
C8-S9    1.837
S9-C10   1.801
C8-C11   1.534
C11-C12  1.547
C12-N13  1.475
C8-C3    1.562
N13-C3   1.465

angle      value (degrees)
C1-C2-C3   124.5
C2-C3-C4   109.4
C2-C3-C8   113.3
C2-C3-N13  111.9
C4-C3-C8   109.4
C4-C3-N13  107.9
C8-C3-N13  104.7
C3-C4-C5   113.2
C4-C5-C6   110.2
C5-C6-C7   110.9
C6-C7-C8   113.4
C7-C8-S9   110.3
C7-C8-C11  115.1
C7-C8-C3   113.9

C=C[C@@]12CCCN[C@]1([C@@H](CO)NC(=O)c1ccccc1)CCC2

bond     length (Å)
C1=C2    1.334
C2-C3    1.508
C3-C4    1.537
C4-C5    1.525
C5-C6    1.522
C6-N7    1.469
N7-C8    1.484
C8-C9    1.548
C9-C10   1.530
C10-O11  1.418
C9-N12   1.457
N12-C13  1.360
C13=O14  1.223
C13-C15  1.498
C15:C16  1.395
C16:C17  1.390
C17:C18  1.390
C18:C19  1.392
C19:C20  1.388
C8-C21   1.537
C21-C22  1.540
C22-C23  1.538
C8-C3    1.570
C20:C15  1.394
C23-C3   1.538

angle      value (degrees)
C1-C2-C3   126.9
C2-C3-C4   108.3
C2-C3-C8   110.3
C2-C3-C23  111.8
C4-C3-C8   112.6
C4-C3-C23  111.7
C8-C3-C23  102.0
C3-C4-C5   112.9
C4-C5-C6   111.2
C5-C6-N7   114.5
C6-N7-C8   116.5
N7-C8-C9   110.4
N7-C8-C21  106.9
N7-C8-C3   111.4